Calculated positions (Å), relaxed molecules. Atoms in no particular order

| atom | x (Å) | y (Å) | z (Å) |
| --- | --- | --- | --- |
| O1 | 2.948 | -2.363 | 0.240 |
| H2 | 0.443 | 2.287 | 1.574 |
| H3 | 2.135 | 2.195 | 1.043 |
| C4 | 0.881 | 0.580 | 0.368 |
| H5 | -3.369 | -1.222 | 0.929 |
| C6 | -0.995 | 0.745 | -1.274 |
| C7 | -0.501 | 0.260 | -0.067 |
| H8 | 0.850 | 2.665 | -0.087 |
| C9 | 1.880 | -0.312 | 0.437 |
| H10 | -0.362 | 1.310 | -1.945 |
| C11 | -2.313 | 0.476 | -1.618 |
| C12 | -2.675 | -0.664 | 0.313 |
| O13 | 0.815 | -2.281 | -0.443 |
| C14 | -1.372 | -0.459 | 0.744 |
| C15 | 1.103 | 2.014 | 0.750 |
| N16 | -3.157 | -0.212 | -0.847 |
| H17 | 2.854 | 0.003 | 0.784 |
| H18 | -2.711 | 0.833 | -2.560 |
| H19 | -1.039 | -0.863 | 1.691 |
| C20 | 1.774 | -1.725 | 0.028 |
| H21 | 2.813 | -3.271 | -0.058 |

Bonds of each atom but hydrogen, with their lengths:
O1: C20 1.353, H21 0.965
C4: C7 1.484, C9 1.341, C15 1.501
C6: C7 1.391, H10 1.082, C11 1.388
C7: C4 1.484, C6 1.391, C14 1.390
C9: C4 1.341, H17 1.081, C20 1.475
C11: C6 1.388, N16 1.334, H18 1.083
C12: H5 1.083, C14 1.388, N16 1.335
O13: C20 1.204
C14: C7 1.390, C12 1.388, H19 1.082
C15: H2 1.090, H3 1.088, C4 1.501, H8 1.090
N16: C11 1.334, C12 1.335
C20: O1 1.353, C9 1.475, O13 1.204

Double bonds: C4=C9, O13=C20
Aromatic bonds: C6:C7, C6:C11, C7:C14, C11:N16, C12:C14, C12:N16

C4=C9 Z: C7 and C20 on the same side

SMILES: C/C(=C/C(=O)O)c1ccncc1

Atoms in the order of the SMILES: C15, C4, C9, C20, O13, O1, C7, C6, C11, N16, C12, C14

---

| atom | x (Å) | y (Å) | z (Å) |
| --- | --- | --- | --- |
| H1 | -0.422 | -1.187 | 1.136 |
| H2 | -2.856 | -1.159 | 0.776 |
| C3 | 0.959 | 0.410 | 0.755 |
| H4 | 2.066 | -0.258 | 2.295 |
| H5 | -3.737 | 0.448 | 0.628 |
| O6 | 0.769 | -0.995 | -1.166 |
| O7 | 1.050 | 1.791 | 1.032 |
| H8 | -0.227 | -0.581 | -2.929 |
| N9 | 2.062 | -0.353 | 1.287 |
| H10 | 0.479 | -2.214 | -2.744 |
| C11 | -2.801 | -0.094 | 0.583 |
| O12 | -1.946 | 0.274 | -0.502 |
| H13 | 2.936 | 0.035 | 0.954 |
| H14 | -1.582 | 1.668 | 1.045 |
| O15 | 1.111 | 1.195 | -1.511 |
| C16 | -1.545 | 0.606 | 0.837 |
| C17 | 0.955 | 0.252 | -0.771 |
| C18 | 0.631 | -1.152 | -2.584 |
| H19 | 1.527 | -0.808 | -3.091 |
| H20 | 1.190 | 2.230 | 0.181 |
| H21 | -0.279 | 0.011 | 2.435 |
| C22 | -0.342 | -0.123 | 1.353 |

Bonds of each atom but hydrogen, with their lengths:
C3: O7 1.411, N9 1.443, C17 1.534, C22 1.528
O6: C17 1.321, C18 1.433
O7: C3 1.411, H20 0.968
N9: C3 1.443, H4 1.012, H13 1.013
C11: H2 1.084, H5 1.083, O12 1.430, C16 1.460
O12: C11 1.430, C16 1.437
O15: C17 1.209
C16: C11 1.460, O12 1.437, H14 1.083, C22 1.498
C17: C3 1.534, O6 1.321, O15 1.209
C18: O6 1.433, H8 1.087, H10 1.085, H19 1.085
C22: H1 1.089, C3 1.528, C16 1.498, H21 1.092

Double bond: O15=C17

SMILES: COC(=O)[C@@](N)(O)C[C@@H]1CO1

Atoms in the order of the SMILES: C18, O6, C17, O15, C3, N9, O7, C22, C16, C11, O12

---

| atom | x (Å) | y (Å) | z (Å) |
| --- | --- | --- | --- |
| H1 | 2.318 | -0.098 | 0.918 |
| C2 | 1.430 | 0.346 | -1.696 |
| C3 | -1.073 | -0.370 | 0.786 |
| Br4 | 1.141 | -3.860 | -3.653 |
| C5 | 1.399 | -0.789 | -0.885 |
| N6 | -3.230 | 1.977 | 2.711 |
| H7 | 1.415 | 1.113 | -3.697 |
| C8 | 0.205 | 0.047 | 1.163 |
| H9 | 1.505 | -1.644 | 1.065 |
| H10 | -0.705 | 2.574 | 3.262 |
| C11 | -2.039 | 1.307 | 2.176 |
| C12 | -0.788 | 1.750 | 2.572 |
| H13 | 1.483 | 1.327 | -1.239 |
| O14 | -3.058 | 2.895 | 3.499 |
| H15 | 1.318 | 1.442 | 2.354 |
| C16 | -2.204 | 0.253 | 1.289 |
| H17 | -3.198 | -0.058 | 1.009 |
| C18 | 0.333 | 1.110 | 2.055 |
| H19 | -1.183 | -1.184 | 0.082 |
| C20 | 1.317 | -2.044 | -1.480 |
| O21 | -4.321 | 1.575 | 2.336 |
| H22 | 1.291 | -2.938 | -0.871 |
| C23 | 1.385 | 0.227 | -3.077 |
| C24 | 1.268 | -2.148 | -2.866 |
| C25 | 1.302 | -1.026 | -3.678 |
| C26 | 1.428 | -0.652 | 0.617 |
| H27 | 1.263 | -1.128 | -4.752 |

Bonds of each atom but hydrogen, with their lengths:
C2: C5 1.395, H13 1.084, C23 1.387
C3: C8 1.396, C16 1.386, H19 1.082
Br4: C24 1.889
C5: C2 1.395, C20 1.391, C26 1.509
N6: C11 1.468, O14 1.222, O21 1.222
C8: C3 1.396, C18 1.394, C26 1.511
C11: N6 1.468, C12 1.385, C16 1.387
C12: H10 1.078, C11 1.385, C18 1.391
O14: N6 1.222
C16: C3 1.386, C11 1.387, H17 1.078
C18: C8 1.394, C12 1.391, H15 1.082
C20: C5 1.391, H22 1.082, C24 1.391
O21: N6 1.222
C23: C2 1.387, H7 1.082, C25 1.392
C24: Br4 1.889, C20 1.391, C25 1.385
C25: C23 1.392, C24 1.385, H27 1.080
C26: H1 1.091, C5 1.509, C8 1.511, H9 1.091

Double bond: N6=O21
Aromatic bonds: C2:C5, C2:C23, C3:C8, C3:C16, C5:C20, C8:C18, C11:C12, C11:C16, C12:C18, C20:C24, C23:C25, C24:C25

SMILES: O=[N+]([O-])c1ccc(Cc2cccc(Br)c2)cc1

Atoms in the order of the SMILES: O21, N6, O14, C11, C16, C3, C8, C26, C5, C2, C23, C25, C24, Br4, C20, C18, C12

---

| atom | x (Å) | y (Å) | z (Å) |
| --- | --- | --- | --- |
| H1 | -2.869 | 2.656 | -0.005 |
| H2 | -1.366 | -2.350 | -1.721 |
| C3 | 0.032 | -2.742 | -0.141 |
| H4 | 2.150 | 1.569 | -0.563 |
| C5 | 1.067 | 1.447 | -0.495 |
| H6 | 0.828 | 3.308 | 0.557 |
| H7 | 2.125 | -0.426 | 1.183 |
| H8 | 0.642 | 1.858 | -1.409 |
| C9 | -0.600 | -1.931 | -1.081 |
| H10 | -1.227 | 2.599 | 1.880 |
| H11 | -1.245 | 1.095 | 1.001 |
| H12 | -0.750 | 0.022 | -1.943 |
| C13 | 0.727 | -0.016 | -0.394 |
| H14 | 1.078 | 1.920 | 1.606 |
| C15 | 0.565 | 2.259 | 0.704 |
| C16 | -0.933 | 2.142 | 0.929 |
| N17 | -0.352 | -4.077 | 0.028 |
| H18 | 1.518 | -2.794 | 1.409 |
| C19 | 1.353 | -0.838 | 0.545 |
| C20 | 1.016 | -2.177 | 0.674 |
| C21 | -1.779 | 2.791 | -0.127 |
| H22 | 0.368 | -4.663 | 0.416 |
| C23 | -0.252 | -0.590 | -1.201 |
| H24 | -0.748 | -4.495 | -0.799 |
| O25 | -1.350 | 3.434 | -1.056 |

Bonds of each atom but hydrogen, with their lengths:
C3: C9 1.393, N17 1.399, C20 1.397
C5: H4 1.092, H8 1.089, C13 1.505, C15 1.533
C9: H2 1.083, C3 1.393, C23 1.391
C13: C5 1.505, C19 1.396, C23 1.393
C15: C5 1.533, H6 1.091, H14 1.092, C16 1.519
C16: H10 1.095, H11 1.095, C15 1.519, C21 1.501
N17: C3 1.399, H22 1.006, H24 1.008
C19: H7 1.083, C13 1.396, C20 1.387
C20: C3 1.397, H18 1.083, C19 1.387
C21: H1 1.105, C16 1.501, O25 1.209
C23: C9 1.391, H12 1.083, C13 1.393
O25: C21 1.209

Double bond: C21=O25
Aromatic bonds: C3:C9, C3:C20, C9:C23, C13:C19, C13:C23, C19:C20

SMILES: Nc1ccc(CCCC=O)cc1

Atoms in the order of the SMILES: N17, C3, C9, C23, C13, C5, C15, C16, C21, O25, C19, C20

---

| atom | x (Å) | y (Å) | z (Å) |
| --- | --- | --- | --- |
| C1 | 0.137 | -0.465 | -1.257 |
| H2 | -1.614 | -0.122 | 1.693 |
| Si3 | 0.771 | 2.006 | 1.970 |
| H4 | -1.891 | -0.650 | -0.537 |
| H5 | 1.115 | 2.481 | 0.618 |
| N6 | -2.193 | -2.674 | -2.714 |
| H7 | 0.336 | -0.216 | 2.915 |
| O8 | 1.299 | -0.119 | -1.127 |
| O9 | 1.721 | -0.521 | 1.493 |
| H10 | 1.865 | 2.287 | 2.914 |
| C11 | -1.366 | -1.867 | -2.703 |
| H12 | -0.469 | 2.667 | 2.427 |
| H13 | 0.544 | -1.168 | -3.229 |
| C14 | -0.704 | -0.180 | 1.104 |
| C15 | -0.327 | -0.843 | -2.665 |
| H16 | -0.712 | 0.063 | -3.138 |
| C17 | -0.881 | -0.453 | -0.204 |
| C18 | 0.522 | 0.112 | 1.890 |
| H19 | 1.848 | -0.334 | 0.551 |

Bonds of each atom but hydrogen, with their lengths:
C1: O8 1.219, C15 1.530, C17 1.465
Si3: H5 1.474, H10 1.472, H12 1.478, C18 1.912
N6: C11 1.156
O8: C1 1.219
O9: C18 1.413, H19 0.969
C11: N6 1.156, C15 1.459
C14: H2 1.086, C17 1.348, C18 1.485
C15: C1 1.530, C11 1.459, H13 1.087, H16 1.092
C17: C1 1.465, H4 1.082, C14 1.348
C18: Si3 1.912, H7 1.092, O9 1.413, C14 1.485

Double bonds: C1=O8, C14=C17
Triple bond: N6#C11

C18 [C@@H]: H7, O9, Si3 clockwise seen from C14
C17=C14 Z: C1 and C18 on the same side

SMILES: N#CCC(=O)/C=C\[C@@H](O)[SiH3]

Atoms in the order of the SMILES: N6, C11, C15, C1, O8, C17, C14, C18, O9, Si3

---

| atom | x (Å) | y (Å) | z (Å) |
| --- | --- | --- | --- |
| H1 | 0.998 | 1.445 | -1.046 |
| Cl2 | 2.027 | -1.209 | -1.859 |
| C3 | 0.355 | -1.203 | -1.188 |
| C4 | 0.467 | 1.909 | 0.978 |
| H5 | 0.156 | -2.227 | -0.881 |
| Cl6 | -2.263 | -0.986 | -1.840 |
| C7 | -0.559 | -0.833 | -2.342 |
| C8 | 0.602 | 1.064 | -0.114 |
| H9 | 0.743 | 2.950 | 0.889 |
| C10 | -0.020 | 1.418 | 2.187 |
| H11 | -0.398 | 0.195 | -2.652 |
| H12 | -0.405 | -1.502 | -3.182 |
| C13 | -0.365 | 0.077 | 2.298 |
| H14 | -0.121 | 2.076 | 3.038 |
| H15 | -0.742 | -0.312 | 3.233 |
| H16 | -0.501 | -1.813 | 1.287 |
| C17 | 0.254 | -0.282 | -0.007 |
| C18 | -0.228 | -0.769 | 1.203 |

Bonds of each atom but hydrogen, with their lengths:
Cl2: C3 1.802
C3: Cl2 1.802, H5 1.087, C7 1.518, C17 1.501
C4: C8 1.387, H9 1.081, C10 1.393
Cl6: C7 1.783
C7: C3 1.518, Cl6 1.783, H11 1.086, H12 1.085
C8: H1 1.082, C4 1.387, C17 1.394
C10: C4 1.393, C13 1.389, H14 1.080
C13: C10 1.389, H15 1.081, C18 1.391
C17: C3 1.501, C8 1.394, C18 1.391
C18: C13 1.391, H16 1.082, C17 1.391

Aromatic bonds: C4:C8, C4:C10, C8:C17, C10:C13, C13:C18, C17:C18

C3 [C@@H]: H5, Cl2, C17 clockwise seen from C7

SMILES: ClC[C@@H](Cl)c1ccccc1

Atoms in the order of the SMILES: Cl6, C7, C3, Cl2, C17, C8, C4, C10, C13, C18

---

| atom | x (Å) | y (Å) | z (Å) |
| --- | --- | --- | --- |
| C1 | 0.061 | 0.830 | -0.656 |
| N2 | 0.071 | -0.620 | -0.574 |
| C3 | -0.044 | -1.187 | 0.532 |
| H4 | 0.164 | 1.124 | -1.695 |
| Cl5 | -0.225 | -0.370 | 2.084 |
| H6 | 0.884 | 1.251 | -0.079 |
| H7 | -0.043 | -2.261 | 0.644 |
| H8 | -0.870 | 1.232 | -0.256 |

Bonds of each atom but hydrogen, with their lengths:
C1: N2 1.452, H4 1.085, H6 1.090, H8 1.090
N2: C1 1.452, C3 1.248
C3: N2 1.248, Cl5 1.763, H7 1.080
Cl5: C3 1.763

Double bond: N2=C3

N2=C3 Z: C1 and Cl5 on the same side

SMILES: C/N=C\Cl

Atoms in the order of the SMILES: C1, N2, C3, Cl5

---

| atom | x (Å) | y (Å) | z (Å) |
| --- | --- | --- | --- |
| H1 | -2.788 | -3.006 | -0.869 |
| N2 | 0.044 | 1.240 | 0.906 |
| N3 | 2.232 | 1.438 | 1.638 |
| H4 | -0.078 | 0.554 | 1.634 |
| C5 | -2.041 | -2.281 | -1.157 |
| H6 | 1.021 | 1.768 | 3.270 |
| O7 | 1.707 | 1.911 | -0.516 |
| C8 | -1.134 | -2.577 | -2.167 |
| C9 | 1.877 | 1.171 | 2.967 |
| C10 | -1.029 | -0.100 | -0.878 |
| C11 | -0.175 | -1.637 | -2.534 |
| H12 | 0.627 | 0.327 | -2.167 |
| H13 | 3.197 | 1.436 | 1.364 |
| C14 | 1.340 | 1.542 | 0.582 |
| C15 | -1.987 | -1.046 | -0.518 |
| H16 | -1.921 | 1.454 | 0.291 |
| H17 | -1.176 | -3.533 | -2.670 |
| H18 | 0.530 | -1.864 | -3.321 |
| H19 | -0.693 | 2.018 | -0.846 |
| C20 | -0.955 | 1.220 | -0.156 |
| C21 | -0.121 | -0.405 | -1.894 |
| F22 | 1.493 | -0.166 | 3.156 |
| H23 | -2.699 | -0.814 | 0.265 |
| H24 | 2.728 | 1.351 | 3.617 |

Bonds of each atom but hydrogen, with their lengths:
N2: H4 1.008, C14 1.370, C20 1.458
N3: C9 1.401, H13 1.003, C14 1.386
C5: H1 1.080, C8 1.389, C15 1.392
O7: C14 1.215
C8: C5 1.389, C11 1.392, H17 1.081
C9: N3 1.401, H6 1.087, F22 1.404, H24 1.086
C10: C15 1.394, C20 1.506, C21 1.396
C11: C8 1.392, H18 1.081, C21 1.389
C14: N2 1.370, N3 1.386, O7 1.215
C15: C5 1.392, C10 1.394, H23 1.083
C20: N2 1.458, C10 1.506, H16 1.090, H19 1.087
C21: C10 1.396, C11 1.389, H12 1.082
F22: C9 1.404

Double bond: O7=C14
Aromatic bonds: C5:C8, C5:C15, C8:C11, C10:C15, C10:C21, C11:C21

SMILES: O=C(NCF)NCc1ccccc1

Atoms in the order of the SMILES: O7, C14, N3, C9, F22, N2, C20, C10, C15, C5, C8, C11, C21